**Enthalpies of homolysis (computed, gas phase, 298.15 K, ±0.02 eV)**

CN(C)c1ccc(C2CC2)[nH]1

| bond | radicals formed | enthalpy of homolysis (eV) |
| --- | --- | --- |
| C-N | [CH3] + C[N]c1ccc(C2CC2)[nH]1 | 2.558 |
| C-N | C[N]C + [c]1ccc(C2CC2)[nH]1 | 4.364 |
| C-C | CN(C)c1cc[c][nH]1 + [CH]1CC1 | 5.174 |
| C-H | [CH2]N(C)c1ccc(C2CC2)[nH]1 + [H] | 3.948 |
| C-H | CN(C)c1[c]cc(C2CC2)[nH]1 + [H] | 5.167 |
| C-H | CN(C)c1c[c]c(C2CC2)[nH]1 + [H] | 5.152 |
| C-H | CN(C)c1ccc([C]2CC2)[nH]1 + [H] | 4.101 |
| C-H | CN(C)c1ccc(C2[CH]C2)[nH]1 + [H] | 4.709 |
| N-H | CN(C)C1=CC=C(C2CC2)[N]1 + [H] | 3.135 |

CSc1cccc(S(=O)(=O)NCN(C)C)c1

| bond | radicals formed | enthalpy of homolysis (eV) |
| --- | --- | --- |
| C-S | [CH3] + CN(C)CNS(=O)(=O)c1cccc([S])c1 | 2.998 |
| C-S | C[S] + CN(C)CNS(=O)(=O)c1c[c]ccc1 | 3.780 |
| C-S | CSc1c[c]ccc1 + CN(C)CN[S](=O)=O | 3.692 |
| N-S | CSc1cccc([S](=O)=O)c1 + CN(C)C[NH] | 3.242 |
| C-N | CSc1cccc(S([NH])(=O)=O)c1 + [CH2]N(C)C | 3.648 |
| C-N | [CH2]NS(=O)(=O)c1cccc(SC)c1 + C[N]C | 3.368 |
| C-N | C[N]CNS(=O)(=O)c1cccc(SC)c1 + [CH3] | 3.494 |
| C-H | [CH2]Sc1cccc(S(=O)(=O)NCN(C)C)c1 + [H] | 4.120 |
| C-H | CSc1[c]ccc(S(=O)(=O)NCN(C)C)c1 + [H] | 4.928 |
| C-H | CSc1c[c]cc(S(=O)(=O)NCN(C)C)c1 + [H] | 4.900 |
| C-H | CSc1cc[c]c(S(=O)(=O)NCN(C)C)c1 + [H] | 4.979 |
| N-H | CSc1cccc(S(=O)(=O)[N]CN(C)C)c1 + [H] | 4.459 |
| C-H | CSc1cccc(S(=O)(=O)N[CH]N(C)C)c1 + [H] | 3.959 |
| C-H | [CH2]N(C)CNS(=O)(=O)c1cccc(SC)c1 + [H] | 4.061 |
| C-H | CSc1[c]c(S(=O)(=O)NCN(C)C)ccc1 + [H] | 4.918 |

CC(=O)NCS(=O)(=O)NCCl

| bond | radicals formed | enthalpy of homolysis (eV) |
| --- | --- | --- |
| C-C | [CH3] + O=[C]NCS(=O)(=O)NCCl | 3.904 |
| C-N | C[C]=O + [NH]CS(=O)(=O)NCCl | 4.178 |
| C-N | CC([NH])=O + [CH2]S(=O)(=O)NCCl | 4.164 |
| C-S | [CH2]NC(C)=O + O=[S](=O)NCCl | 2.920 |
| N-S | CC(=O)NC[S](=O)=O + [NH]CCl | 3.144 |
| C-N | CC(=O)NCS([NH])(=O)=O + [CH2]Cl | 3.780 |
| C-Cl | [CH2]NS(=O)(=O)CNC(C)=O + [Cl] | 3.395 |
| C-H | [CH2]C(=O)NCS(=O)(=O)NCCl + [H] | 4.256 |
| N-H | CC(=O)[N]CS(=O)(=O)NCCl + [H] | 4.630 |
| C-H | CC(=O)N[CH]S(=O)(=O)NCCl + [H] | 3.938 |
| N-H | CC(=O)NCS(=O)(=O)[N]CCl + [H] | 4.551 |
| C-H | CC(=O)NCS(=O)(=O)N[CH]Cl + [H] | 4.115 |

COC(=O)C(C)(C)CC(C)=O

| bond | radicals formed | enthalpy of homolysis (eV) |
| --- | --- | --- |
| C-O | [CH3] + CC(=O)CC(C)(C)C([O])=O | 3.800 |
| C-O | C[O] + CC(=O)CC(C)(C)[C]=O | 4.353 |
| C-C | CO[C]=O + C[C](C)CC(C)=O | 3.930 |
| C-C | COC(=O)[C](C)CC(C)=O + [CH3] | 3.506 |
| C-C | COC(=O)[C](C)C + [CH2]C(C)=O | 3.245 |
| C-C | [CH2]C(C)(C)C(=O)OC + C[C]=O | 3.681 |
| C-C | COC(=O)C(C)(C)C[C]=O + [CH3] | 3.690 |
| C-H | [CH2]OC(=O)C(C)(C)CC(C)=O + [H] | 4.323 |
| C-H | [CH2]C(C)(CC(C)=O)C(=O)OC + [H] | 4.439 |
| C-H | COC(=O)C(C)(C)[CH]C(C)=O + [H] | 4.060 |
| C-H | [CH2]C(=O)CC(C)(C)C(=O)OC + [H] | 4.183 |